**Conformers of C=CC/C=C/c1ccco1, calculated (gas phase, atoms numbered as in the SMILES, hydrogens last, ±0.4 kJ/mol)**

conformer: shape, energy above the lowest (kJ/mol)
1: C1-C2-C3-C4 116°; C2-C3-C4-C5 117°; C4-C5-C6-C7 -180°, 0.0
2: C1-C2-C3-C4 -9°; C2-C3-C4-C5 117°; C4-C5-C6-C7 180°, 0.2
3: C1-C2-C3-C4 116°; C2-C3-C4-C5 -11°; C4-C5-C6-C7 -179°, 0.3
4: C1-C2-C3-C4 -121°; C2-C3-C4-C5 118°; C4-C5-C6-C7 178°, 1.9
5: C1-C2-C3-C4 -116°; C2-C3-C4-C5 -117°; C4-C5-C6-C7 -1°, 4.9